Computed electron affinities of radicals (isolated molecules, 298.15 K, from a machine-learned potential, ±0.5 kcal/mol)

radical: anion | electron affinity (kcal/mol)
C=CC(CC[O])OC=CCCO: C=CC(CC[O-])OC=CCCO | 59.0
C=CC(CCO)OC=CCC[O]: C=CC(CCO)OC=CCC[O-] | 50.2
[CH2]C(=O)OC=COC(C=C)CF: C=CC(CF)OC=COC([CH2-])=O | 48.9